## Bond lengths and angles, calculated (gas phase, atoms numbered as in the SMILES, hydrogens last)

### COC/C=C/C=C\C=C\NC(C)=O

{"bond": "C1-O2", "length_angstrom": 1.411}
{"bond": "O2-C3", "length_angstrom": 1.417}
{"bond": "C3-C4", "length_angstrom": 1.495}
{"bond": "C4=C5", "length_angstrom": 1.342}
{"bond": "C5-C6", "length_angstrom": 1.449}
{"bond": "C6=C7", "length_angstrom": 1.351}
{"bond": "C7-C8", "length_angstrom": 1.445}
{"bond": "C8=C9", "length_angstrom": 1.343}
{"bond": "C9-N10", "length_angstrom": 1.388}
{"bond": "N10-C11", "length_angstrom": 1.375}
{"bond": "C11-C12", "length_angstrom": 1.506}
{"bond": "C11=O13", "length_angstrom": 1.213}
{"bond": "C1-H14", "length_angstrom": 1.095}
{"bond": "C1-H15", "length_angstrom": 1.092}
{"bond": "C1-H16", "length_angstrom": 1.086}
{"bond": "C3-H17", "length_angstrom": 1.090}
{"bond": "C3-H18", "length_angstrom": 1.097}
{"bond": "C4-H19", "length_angstrom": 1.085}
{"bond": "C5-H20", "length_angstrom": 1.085}
{"bond": "C6-H21", "length_angstrom": 1.083}
{"bond": "C7-H22", "length_angstrom": 1.084}
{"bond": "C8-H23", "length_angstrom": 1.084}
{"bond": "C9-H24", "length_angstrom": 1.080}
{"bond": "N10-H25", "length_angstrom": 1.004}
{"bond": "C12-H26", "length_angstrom": 1.088}
{"bond": "C12-H27", "length_angstrom": 1.089}
{"bond": "C12-H28", "length_angstrom": 1.086}

{"angle": "C1-O2-C3", "value_degrees": 112.2}
{"angle": "O2-C3-C4", "value_degrees": 112.8}
{"angle": "C3-C4-C5", "value_degrees": 123.9}
{"angle": "C4-C5-C6", "value_degrees": 123.4}
{"angle": "C5-C6-C7", "value_degrees": 126.1}
{"angle": "C6-C7-C8", "value_degrees": 126.6}
{"angle": "C7-C8-C9", "value_degrees": 121.4}
{"angle": "C8-C9-N10", "value_degrees": 124.0}
{"angle": "C9-N10-C11", "value_degrees": 122.4}
{"angle": "N10-C11-C12", "value_degrees": 115.0}
{"angle": "N10-C11-O13", "value_degrees": 122.1}
{"angle": "C12-C11-O13", "value_degrees": 122.9}

### B(Cc1ccco1)c1ccccc1

{"bond": "B1-C2", "length_angstrom": 1.575}
{"bond": "C2-C3", "length_angstrom": 1.494}
{"bond": "C3:C4", "length_angstrom": 1.362}
{"bond": "C4:C5", "length_angstrom": 1.432}
{"bond": "C5:C6", "length_angstrom": 1.354}
{"bond": "C6:O7", "length_angstrom": 1.362}
{"bond": "B1-C8", "length_angstrom": 1.546}
{"bond": "C8:C9", "length_angstrom": 1.405}
{"bond": "C9:C10", "length_angstrom": 1.388}
{"bond": "C10:C11", "length_angstrom": 1.393}
{"bond": "C11:C12", "length_angstrom": 1.391}
{"bond": "C12:C13", "length_angstrom": 1.389}
{"bond": "O7:C3", "length_angstrom": 1.364}
{"bond": "C13:C8", "length_angstrom": 1.404}
{"bond": "B1-H14", "length_angstrom": 1.195}
{"bond": "C2-H15", "length_angstrom": 1.087}
{"bond": "C2-H16", "length_angstrom": 1.088}
{"bond": "C4-H17", "length_angstrom": 1.076}
{"bond": "C5-H18", "length_angstrom": 1.075}
{"bond": "C6-H19", "length_angstrom": 1.074}
{"bond": "C9-H20", "length_angstrom": 1.082}
{"bond": "C10-H21", "length_angstrom": 1.081}
{"bond": "C11-H22", "length_angstrom": 1.081}
{"bond": "C12-H23", "length_angstrom": 1.081}
{"bond": "C13-H24", "length_angstrom": 1.082}

{"angle": "C2-B1-C8", "value_degrees": 123.4}
{"angle": "B1-C2-C3", "value_degrees": 98.6}
{"angle": "C2-C3-C4", "value_degrees": 133.1}
{"angle": "C2-C3-O7", "value_degrees": 116.8}
{"angle": "C4-C3-O7", "value_degrees": 109.8}
{"angle": "C3-C4-C5", "value_degrees": 106.5}
{"angle": "C4-C5-C6", "value_degrees": 106.0}
{"angle": "C5-C6-O7", "value_degrees": 110.6}
{"angle": "C6-O7-C3", "value_degrees": 107.1}
{"angle": "B1-C8-C9", "value_degrees": 122.9}
{"angle": "B1-C8-C13", "value_degrees": 119.5}
{"angle": "C9-C8-C13", "value_degrees": 117.7}
{"angle": "C8-C9-C10", "value_degrees": 121.2}
{"angle": "C9-C10-C11", "value_degrees": 119.9}

### Oc1cccc(Cl)c1O

{"bond": "O1-C2", "length_angstrom": 1.356}
{"bond": "C2:C3", "length_angstrom": 1.385}
{"bond": "C3:C4", "length_angstrom": 1.392}
{"bond": "C4:C5", "length_angstrom": 1.388}
{"bond": "C5:C6", "length_angstrom": 1.389}
{"bond": "C6-Cl7", "length_angstrom": 1.734}
{"bond": "C6:C8", "length_angstrom": 1.387}
{"bond": "C8-O9", "length_angstrom": 1.360}
{"bond": "C8:C2", "length_angstrom": 1.397}
{"bond": "O1-H10", "length_angstrom": 0.963}
{"bond": "C3-H11", "length_angstrom": 1.080}
{"bond": "C4-H12", "length_angstrom": 1.080}
{"bond": "C5-H13", "length_angstrom": 1.079}
{"bond": "O9-H14", "length_angstrom": 0.964}

{"angle": "O1-C2-C3", "value_degrees": 120.1}
{"angle": "O1-C2-C8", "value_degrees": 119.9}
{"angle": "C3-C2-C8", "value_degrees": 120.0}
{"angle": "C2-C3-C4", "value_degrees": 119.9}
{"angle": "C3-C4-C5", "value_degrees": 120.8}
{"angle": "C4-C5-C6", "value_degrees": 118.6}
{"angle": "C5-C6-Cl7", "value_degrees": 120.9}
{"angle": "C5-C6-C8", "value_degrees": 121.4}
{"angle": "Cl7-C6-C8", "value_degrees": 117.6}
{"angle": "C6-C8-O9", "value_degrees": 124.3}
{"angle": "C6-C8-C2", "value_degrees": 119.2}
{"angle": "O9-C8-C2", "value_degrees": 116.5}

### C[C@@]1(CCO)CCCNCC[C@H]1Cl

{"bond": "C1-C2", "length_angstrom": 1.529}
{"bond": "C2-C3", "length_angstrom": 1.541}
{"bond": "C3-C4", "length_angstrom": 1.514}
{"bond": "C4-O5", "length_angstrom": 1.424}
{"bond": "C2-C6", "length_angstrom": 1.553}
{"bond": "C6-C7", "length_angstrom": 1.540}
{"bond": "C7-C8", "length_angstrom": 1.524}
{"bond": "C8-N9", "length_angstrom": 1.457}
{"bond": "N9-C10", "length_angstrom": 1.463}
{"bond": "C10-C11", "length_angstrom": 1.526}
{"bond": "C11-C12", "length_angstrom": 1.524}
{"bond": "C12-Cl13", "length_angstrom": 1.813}
{"bond": "C12-C2", "length_angstrom": 1.542}
{"bond": "C1-H14", "length_angstrom": 1.090}
{"bond": "C1-H15", "length_angstrom": 1.090}
{"bond": "C1-H16", "length_angstrom": 1.091}
{"bond": "C3-H17", "length_angstrom": 1.093}
{"bond": "C3-H18", "length_angstrom": 1.089}
{"bond": "C4-H19", "length_angstrom": 1.094}
{"bond": "C4-H20", "length_angstrom": 1.093}
{"bond": "O5-H21", "length_angstrom": 0.958}
{"bond": "C6-H22", "length_angstrom": 1.092}
{"bond": "C6-H23", "length_angstrom": 1.091}
{"bond": "C7-H24", "length_angstrom": 1.090}
{"bond": "C7-H25", "length_angstrom": 1.092}
{"bond": "C8-H26", "length_angstrom": 1.101}
{"bond": "C8-H27", "length_angstrom": 1.091}
{"bond": "N9-H28", "length_angstrom": 1.008}
{"bond": "C10-H29", "length_angstrom": 1.091}
{"bond": "C10-H30", "length_angstrom": 1.094}
{"bond": "C11-H31", "length_angstrom": 1.091}
{"bond": "C11-H32", "length_angstrom": 1.090}
{"bond": "C12-H33", "length_angstrom": 1.086}

{"angle": "C1-C2-C3", "value_degrees": 106.5}
{"angle": "C1-C2-C6", "value_degrees": 107.7}
{"angle": "C1-C2-C12", "value_degrees": 110.7}
{"angle": "C3-C2-C6", "value_degrees": 109.0}
{"angle": "C3-C2-C12", "value_degrees": 111.5}
{"angle": "C6-C2-C12", "value_degrees": 111.3}
{"angle": "C2-C3-C4", "value_degrees": 117.3}
{"angle": "C3-C4-O5", "value_degrees": 106.4}
{"angle": "C2-C6-C7", "value_degrees": 119.5}
{"angle": "C6-C7-C8", "value_degrees": 115.0}
{"angle": "C7-C8-N9", "value_degrees": 114.0}
{"angle": "C8-N9-C10", "value_degrees": 114.9}
{"angle": "N9-C10-C11", "value_degrees": 112.4}
{"angle": "C10-C11-C12", "value_degrees": 115.8}